**Heats of reaction (calculated, isolated molecules, 298.15 K, ±0.03 eV)**

reaction                                                                                                               heat of reaction (eV)
O=C(O)c1cc(S)[nH]n1 + C (methane) → Cc1cc(S)[nH]n1 + O=CO (formic acid)                                                0.296
O=C(O)c1cc(S)[nH]n1 + CO (methanol) → COC(=O)c1cc(S)[nH]n1 + O (water)                                                 -0.162
O=C(O)c1cc(S)[nH]n1 → Sc1ccn[nH]1 + O=C=O (carbon dioxide)                                                             -0.236
O=C(O)c1cc(S)[nH]n1 + ClCl (chlorine) → O=C(O)c1n[nH]c(S)c1Cl + Cl (hydrogen chloride)                                 -1.003
O=C(O)c1cc([N+](=O)[O-])[nH]n1 + CN (methylamine) → CNC(=O)c1cc([N+](=O)[O-])[nH]n1 + O (water)                        -0.480
O=C(O)c1cc([N+](=O)[O-])[nH]n1 + O[N+](=O)[O-] (nitric acid) → O=C(O)c1n[nH]c([N+](=O)[O-])c1[N+](=O)[O-] + O (water)  -0.597
O=C(O)c1cc([N+](=O)[O-])[nH]n1 + ClCl (chlorine) → O=C(O)c1n[nH]c([N+](=O)[O-])c1Cl + Cl (hydrogen chloride)           -0.892